# Calculated proton affinities (gas phase, 298.15 K, from a machine-learned potential, ±0.5 kcal/mol)

## O=C(C=CC(O)CCO)C1CO1

ion formed	atom	proton affinity (kcal/mol)
OCCC(O)C=CC(=[OH+])C1CO1	O	219.6
O=C(C=CC(O)CC[OH2+])C1CO1	O	205.8
O=C(C=CC([OH2+])CCO)C1CO1	O	202.7

## Cc1ccc2ccc(O)nc2c1

ion formed	atom	proton affinity (kcal/mol)
Cc1ccc2ccc(O)[nH+]c2c1	N	225.8
Cc1ccc2ccc([OH2+])nc2c1	O	180.7

## CC(=O)Oc1cocc1-c1ccccc1

ion formed	atom	proton affinity (kcal/mol)
CC(=[OH+])Oc1cocc1-c1ccccc1	O	199.3

## CC(=O)C(O)C=CCC#N

ion formed	atom	proton affinity (kcal/mol)
CC(=[OH+])C(O)C=CCC#N	O	197.1
CC(=O)C(O)C=CCC#[NH+]	N	192.4

## CC(=O)NC1CCC=C1C(C)=O

ion formed	atom	proton affinity (kcal/mol)
CC(=O)C1=CCCC1NC(C)=[OH+]	O	228.0

## N=C=NCC1CCC1

ion formed	atom	proton affinity (kcal/mol)
[NH2+]=C=NCC1CCC1	N	213.2
N=C=[NH+]CC1CCC1	N	206.9

## FC(F)CO[SiH3]

ion formed	atom	proton affinity (kcal/mol)
FC(F)C[OH+][SiH3]	O	182.7